Deprotonation enthalpies, calculated (isolated molecules, 298.15 K, from a machine-learned potential, ±2 kJ/mol):

CC(C)CC(=O)C=CCO

| ion formed | atom | deprotonation enthalpy (kJ/mol) |
| --- | --- | --- |
| CC(C)[CH-]C(=O)C=CCO | C | 1461.8 |
| CC(C)CC(=O)C=CC[O-] | O | 1521.6 |

CC(C)CC(=O)C=CCS

| ion formed | atom | deprotonation enthalpy (kJ/mol) |
| --- | --- | --- |
| CC(C)CC(=O)C=CC[S-] | S | 1428.7 |
| CC(C)[CH-]C(=O)C=CCS | C | 1493.2 |

CC(C)CC(=O)C=CCS(C)(=O)=O

| ion formed | atom | deprotonation enthalpy (kJ/mol) |
| --- | --- | --- |
| CC(C)CC(=O)C=C[CH-]S(C)(=O)=O | C | 1396.4 |
| CC(C)[CH-]C(=O)C=CCS(C)(=O)=O | C | 1439.5 |
| [CH2-]S(=O)(=O)CC=CC(=O)CC(C)C | C | 1498.4 |

CC(C)CC(=O)C=CC[N+](=O)[O-]

| ion formed | atom | deprotonation enthalpy (kJ/mol) |
| --- | --- | --- |
| CC(C)CC(=O)C=C[CH-][N+](=O)[O-] | C | 1362.3 |
| CC(C)[CH-]C(=O)C=CC[N+](=O)[O-] | C | 1459.4 |